# Conformers, computed (gas phase, atoms numbered as in the SMILES, hydrogens last, ±0.004 eV)

## O=C[C@@H](Cc1ccccc1)c1ccc(F)cc1

conformer: shape | energy above the lowest (eV)
- 1: O1-C2-C3-C4 -5°; C2-C3-C4-C5 -173°; C3-C4-C5-C6 86°; C2-C3-C11-C12 131° | 0.000
- 2: O1-C2-C3-C4 13°; C2-C3-C4-C5 76°; C3-C4-C5-C6 91°; C2-C3-C11-C12 136° | 0.031
- 3: O1-C2-C3-C4 -20°; C2-C3-C4-C5 -73°; C3-C4-C5-C6 94°; C2-C3-C11-C12 122° | 0.037
- 4: O1-C2-C3-C4 101°; C2-C3-C4-C5 -175°; C3-C4-C5-C6 -99°; C2-C3-C11-C12 120° | 0.070
- 5: O1-C2-C3-C4 102°; C2-C3-C4-C5 -174°; C3-C4-C5-C6 84°; C2-C3-C11-C12 119° | 0.070

## C=C(C(=O)O)c1ccnc(Sc2c[nH]nc2OCc2nnsn2)c1

- 1: C1-C2-C3-O4 32°; C2-C3-O5-H27 -164°; C1-C2-C6-C7 39°; N9-C10-S11-C12 -174°; C10-S11-C12-C13 104°; hydrogen bond O5-H···N23 1.88 Å | 0.000
- 2: C1-C2-C3-O4 28°; C2-C3-O5-H27 7°; C1-C2-C6-C7 43°; N9-C10-S11-C12 57°; C10-S11-C12-C13 -107°; hydrogen bond O5-H···N20 1.97 Å | 0.179
- 3: C1-C2-C3-O4 -176°; C2-C3-O5-H27 -178°; C1-C2-C6-C7 -133°; N9-C10-S11-C12 -33°; C10-S11-C12-C13 80° | 0.202
- 4: C1-C2-C3-O4 179°; C2-C3-O5-H27 179°; C1-C2-C6-C7 137°; N9-C10-S11-C12 -6°; C10-S11-C12-C13 109° | 0.210
- 5: C1-C2-C3-O4 177°; C2-C3-O5-H27 179°; C1-C2-C6-C7 138°; N9-C10-S11-C12 -7°; C10-S11-C12-C13 110° | 0.216

## NCC(O)(O)c1ccc([N+](=O)[O-])cc1

- 1: H15-N1-C2-C3 -76°; N1-C2-C3-O4 -50°; C2-C3-O4-H19 36°; C2-C3-O5-H20 -166°; C2-C3-C6-C7 97°; hydrogen bond O4-H···N1 2.08 Å | 0.000
- 2: H15-N1-C2-C3 79°; N1-C2-C3-O4 167°; C2-C3-O4-H19 -175°; C2-C3-O5-H20 -25°; C2-C3-C6-C7 104°; hydrogen bond O5-H···N1 2.08 Å | 0.152
- 3: H15-N1-C2-C3 -50°; N1-C2-C3-O4 63°; C2-C3-O4-H19 -176°; C2-C3-O5-H20 54°; C2-C3-C6-C7 101° | 0.156

## N#CN(O)c1nnn[nH]1

- 1: C2-N3-O4-H10 128°; C2-N3-C5-N6 172° | 0.000
- 2: C2-N3-O4-H10 -100°; C2-N3-C5-N6 33° | 0.002

## COc1ccc(C2=C[C@@H](OC(C)=O)C2)cc1

- 1: C1-O2-C3-C4 0°; C5-C6-C7-C8 179°; C8-C9-O10-C11 174°; C9-O10-C11-C12 179° | 0.000
- 2: C1-O2-C3-C4 0°; C5-C6-C7-C8 -179°; C8-C9-O10-C11 174°; C9-O10-C11-C12 178° | 0.000
- 3: C1-O2-C3-C4 179°; C5-C6-C7-C8 -177°; C8-C9-O10-C11 -74°; C9-O10-C11-C12 179° | 0.006
- 4: C1-O2-C3-C4 -180°; C5-C6-C7-C8 179°; C8-C9-O10-C11 174°; C9-O10-C11-C12 -180° | 0.010

## C#Cc1nccc(C=C)n1

- 1: C6-C7-C8-C9 -180° | 0.000
- 2: C6-C7-C8-C9 2° | 0.034